## Heats of reaction (computed, gas phase, 298.15 K, ±0.017 to 0.04 eV)

reaction: heat of reaction (eV) | ΔG (eV)
CN(CCl)CCc1cccc(CN)c1 + hydrogen chloride, Cl ⇌ CN(C)CCc1cccc(CN)c1 + chlorine, ClCl: 1.495 | 1.471
CCc1cccc(CN)c1 + trimethylamine, CN(C)C ⇌ CN(C)CCc1cccc(CN)c1 + methane, C: -0.161 | -0.083
CN(C)CCc1cccc(CN)c1[N+](=O)[O-] + water, O ⇌ CN(C)CCc1cccc(CN)c1 + nitric acid, O[N+](=O)[O-]: 1.234 | 1.133
CN(C)CCc1cc(CN)ccc1Cl + hydrogen chloride, Cl ⇌ CN(C)CCc1cccc(CN)c1 + chlorine, ClCl: 1.307 | 1.265
CN(C)CCc1ccc(Cl)c(CN)c1 + hydrogen chloride, Cl ⇌ CN(C)CCc1cccc(CN)c1 + chlorine, ClCl: 1.320 | 1.276
CN(C)CCc1cc(CN)cc([N+](=O)[O-])c1 + water, O ⇌ CN(C)CCc1cccc(CN)c1 + nitric acid, O[N+](=O)[O-]: 1.368 | 1.286
methylamine, CN + Cc1cccc(CCN(C)C)c1 ⇌ CN(C)CCc1cccc(CN)c1 + methane, C: -0.173 | -0.064
CN(C)CC(Cl)c1cccc(CN)c1 + hydrogen chloride, Cl ⇌ CN(C)CCc1cccc(CN)c1 + chlorine, ClCl: 1.257 | 1.226
O=C(NCBr)NCC(Br)CBr ⇌ C=CCNC(=O)NCBr + bromine, BrBr: 1.319 | 0.781
CC(O)CNC(=O)NCBr ⇌ C=CCNC(=O)NCBr + water, O: 0.633 | 0.116
propene, C=CC + CNC(=O)NCBr ⇌ C=CCNC(=O)NCBr + methane, C: -0.160 | -0.056
ethylene, C=C + CCNC(=O)NCBr ⇌ C=CCNC(=O)NCBr + methane, C: -0.184 | -0.147
O=C(NCBr)NCCCBr ⇌ C=CCNC(=O)NCBr + hydrogen bromide, Br: 0.775 | 0.293
O=C(NCBr)NCCCCl ⇌ C=CCNC(=O)NCBr + hydrogen chloride, Cl: 0.610 | 0.164
C=CCN + O=C(O)NCBr ⇌ C=CCNC(=O)NCBr + water, O: -0.195 | -0.132
O=C(NCBr)NCCCO ⇌ C=CCNC(=O)NCBr + water, O: 0.563 | 0.036
Nc1nc(F)cc([N+](=O)[O-])n1 + water, O ⇌ Nc1nccc(F)n1 + nitric acid, O[N+](=O)[O-]: 1.142 | 1.098
Nc1ncc(Cl)c(F)n1 + hydrogen chloride, Cl ⇌ Nc1nccc(F)n1 + chlorine, ClCl: 1.069 | 1.052
Nc1nc(F)cc(Cl)n1 + hydrogen chloride, Cl ⇌ Nc1nccc(F)n1 + chlorine, ClCl: 1.318 | 1.301
Nc1ncc([N+](=O)[O-])c(F)n1 + water, O ⇌ Nc1nccc(F)n1 + nitric acid, O[N+](=O)[O-]: 0.972 | 0.935
Oc1nc(C2CC2)ccc1Cl + hydrogen chloride, Cl ⇌ Oc1cccc(C2CC2)n1 + chlorine, ClCl: 1.163 | 1.141
CCCc1cccc(O)n1 ⇌ Oc1cccc(C2CC2)n1 + hydrogen, [H][H]: 1.561 | 1.227
Oc1ccc(Cl)c(C2CC2)n1 + hydrogen chloride, Cl ⇌ Oc1cccc(C2CC2)n1 + chlorine, ClCl: 1.272 | 1.251
O=[N+]([O-])c1ccc(O)nc1C1CC1 + water, O ⇌ Oc1cccc(C2CC2)n1 + nitric acid, O[N+](=O)[O-]: 1.216 | 1.152
Oc1cccc(C2(Cl)CC2)n1 + hydrogen chloride, Cl ⇌ Oc1cccc(C2CC2)n1 + chlorine, ClCl: 1.285 | 1.243
CC(C)c1cccc(O)n1 ⇌ Oc1cccc(C2CC2)n1 + hydrogen, [H][H]: 1.619 | 1.279
Oc1cccc(C2CC2Cl)n1 + hydrogen chloride, Cl ⇌ Oc1cccc(C2CC2)n1 + chlorine, ClCl: 1.300 | 1.278
O=[N+]([O-])c1cc(O)nc(C2CC2)c1 + water, O ⇌ Oc1cccc(C2CC2)n1 + nitric acid, O[N+](=O)[O-]: 1.239 | 1.180
N=C(CF)CCl + hydrogen chloride, Cl ⇌ CC(=N)CF + chlorine, ClCl: 1.102 | 1.087
CC=N + CCF ⇌ CC(=N)CF + methane, C: -0.275 | -0.196
ethane, CC + N=CCF ⇌ CC(=N)CF + methane, C: -0.392 | -0.371
CC(=N)C(F)Cl + hydrogen chloride, Cl ⇌ CC(=N)CF + chlorine, ClCl: 1.269 | 1.252
CC(N)CF ⇌ CC(=N)CF + hydrogen, [H][H]: 0.958 | 0.566
CC(=O)CC=CC(O)CCC(=O)O ⇌ CC(=O)CC=CC(=O)CCC(=O)O + hydrogen, [H][H]: 0.513 | 0.102
COC(C)(O)CC=CC(=O)CCC(=O)O ⇌ CC(=O)CC=CC(=O)CCC(=O)O + methanol, CO: 0.443 | -0.201
CC(=O)CCC(O)C(=O)CCC(=O)O ⇌ CC(=O)CC=CC(=O)CCC(=O)O + water, O: 0.574 | 0.034
CC(=O)CCCC(=O)CCC(=O)O ⇌ CC(=O)CC=CC(=O)CCC(=O)O + hydrogen, [H][H]: 1.329 | 0.910
CC(=O)CCC(Br)C(=O)CCC(=O)O ⇌ CC(=O)CC=CC(=O)CCC(=O)O + hydrogen bromide, Br: 0.677 | 0.182
CN=C(C)CC=CC(=O)CCC(=O)O + water, O ⇌ CC(=O)CC=CC(=O)CCC(=O)O + methylamine, CN: 0.022 | -0.032
CC(=O)CC(Cl)CC(=O)CCC(=O)O ⇌ CC(=O)CC=CC(=O)CCC(=O)O + hydrogen chloride, Cl: 0.679 | 0.170
COC(=O)CCC(=O)C=CCC(C)=O + water, O ⇌ CC(=O)CC=CC(=O)CCC(=O)O + methanol, CO: 0.187 | 0.126
CN=C1CCC(Cl)CC1Cl + water, O ⇌ O=C1CCC(Cl)CC1Cl + methylamine, CN: 0.073 | 0.022
O=C1CCC(Cl)(Cl)CC1Cl + hydrogen chloride, Cl ⇌ O=C1CCC(Cl)CC1Cl + chlorine, ClCl: 1.177 | 1.136
N#CC1(O)CCC(Cl)CC1Cl ⇌ O=C1CCC(Cl)CC1Cl + hydrogen cyanide, C#N: 0.679 | 0.164
O=C1CC=CCC1Cl + hydrogen chloride, Cl ⇌ O=C1CCC(Cl)CC1Cl: -0.645 | -0.167
OC1CCC(Cl)CC1Cl ⇌ O=C1CCC(Cl)CC1Cl + hydrogen, [H][H]: 0.893 | 0.484
ON=C1CCC(Cl)CC1Cl + water, O ⇌ O=C1CCC(Cl)CC1Cl + hydroxylamine, NO: 0.565 | 0.492
O=C1CCC(Cl)C(Cl)C1Cl + hydrogen chloride, Cl ⇌ O=C1CCC(Cl)CC1Cl + chlorine, ClCl: 1.180 | 1.146
O=C1CCC(O)CC1Cl + hydrogen chloride, Cl ⇌ O=C1CCC(Cl)CC1Cl + water, O: -0.223 | -0.242
ON=CCCS + water, O ⇌ O=CCCS + hydroxylamine, NO: 0.531 | 0.472
formaldehyde, C=O + CCCS ⇌ O=CCCS + methane, C: -0.483 | -0.412
CN=CCCS + water, O ⇌ O=CCCS + methylamine, CN: 0.227 | 0.167
COC(O)CCS ⇌ O=CCCS + methanol, CO: 0.528 | -0.034
OCCCS ⇌ O=CCCS + hydrogen, [H][H]: 0.700 | 0.338
N#CC(O)CCS ⇌ O=CCCS + hydrogen cyanide, C#N: 0.580 | 0.088
O=C(O)CCS + water, O ⇌ O=CCCS + hydrogen peroxide, OO: 3.850 | 3.796
O=CC(Cl)CS + hydrogen chloride, Cl ⇌ O=CCCS + chlorine, ClCl: 1.206 | 1.184
ONc1nnc(NCCl)s1 + hydrogen chloride, Cl ⇌ CNc1nnc(NO)s1 + chlorine, ClCl: 1.312 | 1.280
CCCNC=CF ⇌ C=CCNC=CF + hydrogen, [H][H]: 1.325 | 0.960
C=CCNCC(F)Cl ⇌ C=CCNC=CF + hydrogen chloride, Cl: 0.559 | 0.096
C=CCNCCF ⇌ C=CCNC=CF + hydrogen, [H][H]: 1.126 | 0.756
ethylene, C=C + CCNC=CF ⇌ C=CCNC=CF + methane, C: -0.206 | -0.149
C=CCNC1CC=CCC1F ⇌ C=CCNC=CF + 1,3-butadiene, C=CC=C: 1.769 | 1.139
OCCCNC=CF ⇌ C=CCNC=CF + water, O: 0.405 | -0.074
CC(Br)CNC=CF ⇌ C=CCNC=CF + hydrogen bromide, Br: 0.885 | 0.415
FC=CNCC1CC=CCC1 ⇌ C=CCNC=CF + 1,3-butadiene, C=CC=C: 1.727 | 1.099
CN(C)c1cccc(C(=O)OCC#N)c1[N+](=O)[O-] + water, O ⇌ CN(C)c1cccc(C(=O)OCC#N)c1 + nitric acid, O[N+](=O)[O-]: 0.848 | 0.750
CN(C)c1ccc([N+](=O)[O-])c(C(=O)OCC#N)c1 + water, O ⇌ CN(C)c1cccc(C(=O)OCC#N)c1 + nitric acid, O[N+](=O)[O-]: 1.126 | 1.068
CN(CCl)c1cccc(C(=O)OCC#N)c1 + hydrogen chloride, Cl ⇌ CN(C)c1cccc(C(=O)OCC#N)c1 + chlorine, ClCl: 1.418 | 1.377
CN(C)c1cccc(C(=O)OCC#N)c1Cl + hydrogen chloride, Cl ⇌ CN(C)c1cccc(C(=O)OCC#N)c1 + chlorine, ClCl: 0.908 | 0.849
Cc1cccc(N(C)C)c1 + N#CCOC=O ⇌ CN(C)c1cccc(C(=O)OCC#N)c1 + methane, C: -0.518 | -0.382
CN(C)c1cc(C(=O)OCC#N)ccc1Cl + hydrogen chloride, Cl ⇌ CN(C)c1cccc(C(=O)OCC#N)c1 + chlorine, ClCl: 1.165 | 1.116
acetonitrile, CC#N + COC(=O)c1cccc(N(C)C)c1 ⇌ CN(C)c1cccc(C(=O)OCC#N)c1 + methane, C: 0.099 | 0.157
CN(C)c1cccc(C(=O)OCC(N)=O)c1 ⇌ CN(C)c1cccc(C(=O)OCC#N)c1 + water, O: 0.948 | 0.460
O=C(CCl)OC1CCC(=O)O1 + hydrogen chloride, Cl ⇌ CC(=O)OC1CCC(=O)O1 + chlorine, ClCl: 0.966 | 0.921
CC(=O)OC1OC(=O)CC1Cl + hydrogen chloride, Cl ⇌ CC(=O)OC1CCC(=O)O1 + chlorine, ClCl: 1.170 | 1.144
acetic acid, CC(=O)O + O=C1CCC(O)O1 ⇌ CC(=O)OC1CCC(=O)O1 + water, O: 0.010 | 0.063
ethane, CC + O=COC1CCC(=O)O1 ⇌ CC(=O)OC1CCC(=O)O1 + methane, C: -0.459 | -0.447